## Geometry (computed, gas phase, Å, at the energy minimum)

21
C7H14
C 1.081 -0.905 2.372
H -2.084 2.028 -2.661
H -0.835 -0.972 -0.755
C 0.754 -0.126 0.392
H -0.951 -0.425 1.716
H -2.395 0.321 -2.353
H 0.759 -2.284 0.704
C -0.078 -0.188 -0.869
H 1.527 0.641 0.292
H 2.415 -1.647 0.691
H -0.004 1.913 -1.288
H -0.998 0.801 -3.311
C -1.609 1.071 -2.449
H -0.064 1.046 2.163
H 1.925 -0.348 2.775
H 0.741 -1.621 3.117
H -1.389 1.424 -0.337
C 1.383 -1.423 0.949
C 0.034 0.044 1.750
C -0.764 1.134 -1.185
H 0.552 -0.484 -1.714
SMILES: CCCC1CCC1

13
C4H8O
C -1.588 0.607 -0.573
H 0.314 0.125 -1.472
O 2.650 -0.141 -0.003
C -0.075 0.459 -0.510
H -1.884 1.312 -1.349
H -2.067 -0.348 -0.790
H 0.393 1.424 -0.314
H 2.162 -1.435 1.448
H -0.090 -1.514 0.394
C 1.834 -0.714 0.678
H -0.013 -0.218 1.551
C 0.349 -0.525 0.564
H -1.986 0.969 0.375
SMILES: CCCC=O

15
C5H9N
H 0.272 -0.750 1.252
H 2.534 0.441 -0.471
H 0.221 0.681 -1.441
C 0.383 0.671 -0.360
H 0.794 -1.438 -0.276
C 1.800 1.126 -0.046
H 1.965 1.164 1.031
C -1.323 -1.203 -0.119
H 1.995 2.118 -0.449
H -1.516 -1.188 -1.192
C -2.327 -0.362 0.535
N -3.098 0.317 1.066
C 0.101 -0.725 0.174
H -0.335 1.374 0.069
H -1.467 -2.227 0.224
SMILES: CCCCC#N

17
C5H10O2
H 0.113 2.052 1.285
C 1.280 0.348 1.606
C -0.883 -0.992 -2.134
C 0.018 0.981 1.091
H -1.021 1.367 -0.736
H -1.178 -2.023 -2.319
O 2.167 -0.115 0.937
H 0.012 -0.788 -2.721
H -0.811 0.634 1.710
C -0.625 -0.742 -0.656
H 2.184 -0.015 3.197
H -1.522 -0.982 -0.078
H 0.671 0.946 -0.948
C -0.229 0.703 -0.382
O 1.335 0.375 2.955
H -1.678 -0.344 -2.504
H 0.168 -1.403 -0.303
SMILES: CCCCC(=O)O